# Bond dissociation enthalpies, computed (isolated molecules, 298.15 K, ±0.5 kcal/mol)

## NC(=O)c1cc[nH]n1

bond: radicals formed | bond dissociation enthalpy (kcal/mol)
C-N: [NH2] (amino radical) + O=[C]c1cc[nH]n1 | 102.2
C-C: N[C]=O + [c]1cc[nH]n1 | 108.6
N-H: [NH]C(=O)c1cc[nH]n1 + [H] (hydrogen atom) | 115.3
C-H: NC(=O)c1[c]c[nH]n1 + [H] (hydrogen atom) | 122.5
C-H: NC(=O)c1c[c][nH]n1 + [H] (hydrogen atom) | 120.0
N-H: NC(=O)C1=N[N]C=C1 + [H] (hydrogen atom) | 109.0

## NCc1cc(Br)[nH]n1

C-N: [NH2] (amino radical) + [CH2]c1cc(Br)[nH]n1 | 75.6
C-C: [CH2]N + Brc1c[c]n[nH]1 | 101.4
C-Br: NCc1c[c][nH]n1 + [Br] (bromine atom) | 85.6
N-H: [NH]Cc1cc(Br)[nH]n1 + [H] (hydrogen atom) | 100.2
C-H: N[CH]c1cc(Br)[nH]n1 + [H] (hydrogen atom) | 81.0
C-H: NCc1[c]c(Br)[nH]n1 + [H] (hydrogen atom) | 121.5
N-H: NCC1=N[N]C(Br)=C1 + [H] (hydrogen atom) | 102.0

## NCc1cc(C(=O)O)n[nH]1

C-N: [NH2] (amino radical) + [CH2]c1cc(C(=O)O)n[nH]1 | 76.5
C-C: [CH2]N + O=C(O)c1c[c][nH]n1 | 106.1
C-C: NCc1c[c]n[nH]1 + O=[C]O | 111.4
C-O: NCc1cc([C]=O)n[nH]1 + [OH] (hydroxyl radical) | 109.8
N-H: [NH]Cc1cc(C(=O)O)n[nH]1 + [H] (hydrogen atom) | 101.6
C-H: N[CH]c1cc(C(=O)O)n[nH]1 + [H] (hydrogen atom) | 84.3
C-H: NCc1[c]c(C(=O)O)n[nH]1 + [H] (hydrogen atom) | 122.4
O-H: NCc1cc(C([O])=O)n[nH]1 + [H] (hydrogen atom) | 110.7
N-H: NCC1=CC(C(=O)O)=N[N]1 + [H] (hydrogen atom) | 110.3

## NCc1cc(C2CC2)[nH]n1

C-N: [NH2] (amino radical) + [CH2]c1cc(C2CC2)[nH]n1 | 75.1
C-C: [CH2]N + [c]1cc(C2CC2)[nH]n1 | 100.7
C-C: NCc1c[c][nH]n1 + [CH]1CC1 | 119.2
N-H: [NH]Cc1cc(C2CC2)[nH]n1 + [H] (hydrogen atom) | 100.6
C-H: N[CH]c1cc(C2CC2)[nH]n1 + [H] (hydrogen atom) | 81.3
C-H: NCc1[c]c(C2CC2)[nH]n1 + [H] (hydrogen atom) | 120.0
C-H: NCc1cc([C]2CC2)[nH]n1 + [H] (hydrogen atom) | 98.0
C-H: NCc1cc(C2[CH]C2)[nH]n1 + [H] (hydrogen atom) | 108.4
N-H: NCC1=N[N]C(C2CC2)=C1 + [H] (hydrogen atom) | 98.8

## NCc1cc(C2CC2)n[nH]1

C-N: [NH2] (amino radical) + [CH2]c1cc(C2CC2)n[nH]1 | 74.0
C-C: [CH2]N + [c]1cc(C2CC2)n[nH]1 | 104.0
C-C: NCc1c[c]n[nH]1 + [CH]1CC1 | 118.1
N-H: [NH]Cc1cc(C2CC2)n[nH]1 + [H] (hydrogen atom) | 100.5
C-H: N[CH]c1cc(C2CC2)n[nH]1 + [H] (hydrogen atom) | 83.5
C-H: NCc1[c]c(C2CC2)n[nH]1 + [H] (hydrogen atom) | 120.1
C-H: NCc1cc([C]2CC2)n[nH]1 + [H] (hydrogen atom) | 101.0
C-H: NCc1cc(C2[CH]C2)n[nH]1 + [H] (hydrogen atom) | 109.4
N-H: NCC1=CC(C2CC2)=N[N]1 + [H] (hydrogen atom) | 102.1

## NCc1cc(CC(=O)O)n[nH]1

C-N: [NH2] (amino radical) + [CH2]c1cc(CC(=O)O)n[nH]1 | 75.5
C-C: [CH2]N + O=C(O)Cc1c[c][nH]n1 | 105.2
C-C: NCc1c[c]n[nH]1 + [CH2]C(=O)O | 104.9
C-C: [CH2]c1cc(CN)[nH]n1 + O=[C]O | 82.8
C-O: NCc1cc(C[C]=O)n[nH]1 + [OH] (hydroxyl radical) | 109.6
N-H: [NH]Cc1cc(CC(=O)O)n[nH]1 + [H] (hydrogen atom) | 100.6
C-H: N[CH]c1cc(CC(=O)O)n[nH]1 + [H] (hydrogen atom) | 83.9
C-H: NCc1[c]c(CC(=O)O)n[nH]1 + [H] (hydrogen atom) | 121.2
C-H: NCc1cc([CH]C(=O)O)n[nH]1 + [H] (hydrogen atom) | 84.6
O-H: NCc1cc(CC([O])=O)n[nH]1 + [H] (hydrogen atom) | 109.5
N-H: NCC1=CC(CC(=O)O)=N[N]1 + [H] (hydrogen atom) | 105.9

## NCc1cc(Cc2ccccc2)n[nH]1

C-N: [NH2] (amino radical) + [CH2]c1cc(Cc2ccccc2)n[nH]1 | 74.5
C-C: [CH2]N + [c]1cc(Cc2ccccc2)n[nH]1 | 104.1
C-C: NCc1c[c]n[nH]1 + [CH2]c1ccccc1 (benzyl radical) | 96.6
C-C: [CH2]c1cc(CN)[nH]n1 + [c]1ccccc1 (phenyl radical) | 92.8
N-H: [NH]Cc1cc(Cc2ccccc2)n[nH]1 + [H] (hydrogen atom) | 100.3
C-H: N[CH]c1cc(Cc2ccccc2)n[nH]1 + [H] (hydrogen atom) | 83.6
C-H: NCc1[c]c(Cc2ccccc2)n[nH]1 + [H] (hydrogen atom) | 120.4
C-H: NCc1cc([CH]c2ccccc2)n[nH]1 + [H] (hydrogen atom) | 81.8
C-H: NCc1cc(Cc2[c]cccc2)n[nH]1 + [H] (hydrogen atom) | 112.5
C-H: NCc1cc(Cc2c[c]ccc2)n[nH]1 + [H] (hydrogen atom) | 112.3
C-H: NCc1cc(Cc2cc[c]cc2)n[nH]1 + [H] (hydrogen atom) | 112.8
N-H: NCC1=CC(Cc2ccccc2)=N[N]1 + [H] (hydrogen atom) | 103.8

## NCc1cc(O)n[nH]1

C-N: [NH2] (amino radical) + [CH2]c1cc(O)n[nH]1 | 74.5
C-C: [CH2]N + Oc1c[c][nH]n1 | 104.3
C-O: NCc1c[c]n[nH]1 + [OH] (hydroxyl radical) | 117.3
N-H: [NH]Cc1cc(O)n[nH]1 + [H] (hydrogen atom) | 100.3
C-H: N[CH]c1cc(O)n[nH]1 + [H] (hydrogen atom) | 83.5
C-H: NCc1[c]c(O)n[nH]1 + [H] (hydrogen atom) | 121.7
O-H: NCc1cc([O])n[nH]1 + [H] (hydrogen atom) | 86.8
N-H: NCC1=CC(O)=N[N]1 + [H] (hydrogen atom) | 98.0